# Computed bond dissociation enthalpies (isolated molecules, 298.15 K, some bonds left out, from a machine-learned potential, ±0.02 eV)

## COC1CC1C=CN

bond	radicals formed	bond dissociation enthalpy (eV)
N-H	COC1CC1C=C[NH] + hydrogen atom, [H]	3.677
C-H	COC1C[C]1C=CN + hydrogen atom, [H]	3.964
C-O	methoxy radical, C[O] + NC=CC1[CH]C1	4.136
C-H	[CH2]OC1CC1C=CN + hydrogen atom, [H]	4.193
C-N	[CH]=CC1CC1OC + amino radical, [NH2]	4.443
C-H	CO[C]1CC1C=CN + hydrogen atom, [H]	4.450
C-H	COC1CC1C=[C]N + hydrogen atom, [H]	4.665
C-H	COC1[CH]C1C=CN + hydrogen atom, [H]	4.718
C-H	COC1CC1[C]=CN + hydrogen atom, [H]	4.731
C-C	COC1[CH]C1 + [CH]=CN	4.874

## COC=CC1CC1CF

bond	radicals formed	bond dissociation enthalpy (eV)
C-O	methyl radical, [CH3] + [O]C=CC1CC1CF	2.555
C-H	COC=C[C]1CC1CF + hydrogen atom, [H]	4.141
C-H	COC=CC1CC1[CH]F + hydrogen atom, [H]	4.258
C-H	[CH2]OC=CC1CC1CF + hydrogen atom, [H]	4.266
C-O	methoxy radical, C[O] + [CH]=CC1CC1CF	4.386
C-C	COC=CC1[CH]C1 + [CH2]F	4.395
C-H	COC=CC1C[C]1CF + hydrogen atom, [H]	4.666
C-H	COC=[C]C1CC1CF + hydrogen atom, [H]	4.692
C-H	COC=CC1[CH]C1CF + hydrogen atom, [H]	4.723
C-H	CO[C]=CC1CC1CF + hydrogen atom, [H]	4.739
C-F	[CH2]C1CC1C=COC + fluorine atom, [F]	4.768
C-C	[CH]=COC + FCC1[CH]C1	4.815